**Isomers, calculated (gas phase, 298.15 K)**

**C12H21N3O2 (±0.7 kcal/mol)**

| isomer | relative enthalpy (kcal/mol) |
| --- | --- |
| CCOCC(C)(C)Cc1nncc(CCO)n1 | 36.9 |
| O/N=C/N[C@@H]1C[C@@H]2OCCC[C@@]23CCCN[C@@H]13 | 45.0 |
| NC(=O)[C@@H]1CCC[C@H]1C(=O)[C@@H]1CCCNCN1 | 0.0 |
| O=C(N[C@@H]1CO1)N[C@]12CCC[C@@H]1CCNCC2 | 20.9 |
| CC[C@@H]1C[C@@H](Oc2ccco2)[C@H](N)[C@@]1(C)NN | 49.8 |
| CC(=O)CCC(C)(C)N[C@@H](C)Cc1conn1 | 46.4 |

**C3H8N2O (±0.16 kcal/mol)**

| isomer | relative enthalpy (kcal/mol) |
| --- | --- |
| NC[C@@H]1O[C@@H]1N | 1.7 |
| NC[C@@H]1O[C@H]1N | 0.0 |

**C7H10BNO3 (±0.2 kcal/mol)**

| isomer | relative enthalpy (kcal/mol) |
| --- | --- |
| C=C(CC#N)CO/C=C/B(O)O | 0.5 |
| C=C(CC#N)CO/C=C\B(O)O | 0.0 |

**C4H8N2O (±0.17 kcal/mol)**

| isomer | relative enthalpy (kcal/mol) |
| --- | --- |
| CC(=O)[C@@H]1N[C@H]1N | 0.0 |
| CC(=O)[C@@H]1N[C@@H]1N | 1.0 |

**C9H13NO3S2 (±0.7 kcal/mol)**

| isomer | relative enthalpy (kcal/mol) |
| --- | --- |
| CCOCS(=O)(=O)c1ccc(SC)nc1 | 3.9 |
| COCNS(=O)(=O)c1cccc(SC)c1 | 0.0 |
| C#C[C@@]12C[C@@H](S(N)(=O)=O)[C@]1(CCO)CS2 | 49.7 |

**C7H14N2O3 (±0.5 kcal/mol)**

| isomer | relative enthalpy (kcal/mol) |
| --- | --- |
| CO/C(CCO)=N/CNC(C)=O | 10.0 |
| COC(=O)CC(=O)N(C)CCN | 0.0 |
| CC(=O)COC(=O)[C@@H](N)N(C)C | 15.3 |
| COCCOC(=N)CNC(C)=O | 16.1 |